**Interaction energies, calculated (gas phase, molecules kept rigid in the shapes that they have in contact, zero with the same shapes far apart, machine-learned potential, ±0.004 eV)**

COCC(=O)S and CC(N)=O, S···O:

| distance (Å) | energy (eV) |
| --- | --- |
| 2.83 | -0.188 |
| 3.03 | -0.457 |
| 3.23 | -0.515 |
| 3.43 | -0.484 |
| 3.63 | -0.420 |
| 3.93 | -0.319 |
| 4.23 | -0.236 |
| 4.73 | -0.143 |
| 5.23 | -0.090 |
| 6.23 | -0.041 |
| 7.23 | -0.021 |
| 9.23 | -0.008 |

SC#CCCl and C#C, Cl···C:

| distance (Å) | energy (eV) |
| --- | --- |
| 3.19 | -0.048 |
| 3.39 | -0.099 |
| 3.59 | -0.111 |
| 3.79 | -0.104 |
| 3.99 | -0.091 |
| 4.29 | -0.069 |
| 4.59 | -0.051 |
| 5.09 | -0.030 |
| 5.59 | -0.018 |
| 6.59 | -0.008 |
| 7.59 | -0.004 |
| 9.59 | -0.001 |

Sn1cccc1 and O, S···O:

| distance (Å) | energy (eV) |
| --- | --- |
| 3.02 | -0.144 |
| 3.22 | -0.246 |
| 3.42 | -0.269 |
| 3.62 | -0.256 |
| 3.82 | -0.227 |
| 4.12 | -0.177 |
| 4.42 | -0.134 |
| 4.92 | -0.080 |
| 5.42 | -0.048 |
| 6.42 | -0.018 |
| 7.42 | -0.007 |
| 9.42 | -0.002 |

C=CC(O)O and Oc1ccccc1, O···H:

| distance (Å) | energy (eV) |
| --- | --- |
| 1.51 | -0.154 |
| 1.71 | -0.382 |
| 1.91 | -0.433 |
| 2.11 | -0.406 |
| 2.31 | -0.350 |
| 2.61 | -0.260 |
| 2.91 | -0.184 |
| 3.41 | -0.101 |
| 3.91 | -0.056 |
| 4.91 | -0.019 |
| 5.91 | -0.007 |
| 7.91 | -0.002 |